Enthalpies of isomers, calculated (isolated molecules, 298.15 K):

C13H19NO3 (±3 kJ/mol)

isomer: relative enthalpy (kJ/mol)
- O=C(NCCO)[C@H](CO)CCc1ccccc1: 0.0
- COc1ccc(N[C@H](C(=O)O)C(C)(C)C)cc1: 8.8
- COC(Cc1ccc(C)cc1)(NC(C)=O)OC: 19.0

C5H8F2O (±0.8 kJ/mol)

- CO[C@H]1C[C@@H]1C(F)F: 0.0
- CO[C@H]1C[C@H]1C(F)F: 0.6

C10H14N2O (±2 kJ/mol)

- CCC(=N)OCc1ccc(N)cc1: 49.5
- CC(=O)NCNCc1ccccc1: 12.3
- NC(=O)CNCCc1ccccc1: 0.0

C11H12O3 (±1 kJ/mol)

- O=C(O)C/C=C\[C@H]1C[C@@H]1c1ccco1: 2.1
- O=C(O)C/C=C/[C@H]1C[C@@H]1c1ccco1: 0.0
- O=C(O)C/C=C\[C@H]1C[C@H]1c1ccco1: 5.3
- O=C(O)C/C=C/[C@H]1C[C@H]1c1ccco1: 0.9